Computed positions (Å) and forces (meV/Å, ±9), distorted molecules. Atoms in the order of the SMILES, hydrogens last

## COC(=O)CC(=O)[C@@H](O)S

Energy above the relaxed shape: 7310 meV

atom	x (Å)	y (Å)	z (Å)	Fx (meV/Å)	Fy (meV/Å)	Fz (meV/Å)
C1	1.835	-2.146	2.312	-18979	-5595	-15954
O2	1.562	-0.878	1.666	-2158	5175	-132
C3	0.529	-0.506	0.794	563	-6971	417
O4	-0.114	-1.423	0.175	1845	3372	2280
C5	0.308	0.905	0.582	83	-4651	-8674
C6	-0.983	0.994	-0.196	-2623	5106	1471
O7	-1.979	1.616	0.387	3928	-3181	-2944
C8	-1.003	0.729	-1.780	-1004	-6221	2363
O9	-2.348	0.495	-2.007	-2406	221	-1367
S10	-0.093	1.601	-2.992	-1411	2984	1814
H11	2.004	-2.518	1.143	449	-1537	3570
H12	2.529	-1.931	2.713	15835	3711	10457
H13	0.784	-2.592	2.627	2862	749	234
H14	0.620	1.573	1.147	1304	5705	6692
H15	1.173	1.241	-0.199	-1655	-1294	658
H16	-0.649	-0.448	-1.953	-152	2989	913
H17	-3.086	1.020	-1.606	1993	22	-40
H18	-0.829	2.684	-2.354	1527	-587	-1758

## CC#C[C@@H]1CCOC1=O

Energy above the relaxed shape: 262 meV

atom	x (Å)	y (Å)	z (Å)	Fx (meV/Å)	Fy (meV/Å)	Fz (meV/Å)
C1	3.127	0.275	-0.687	1618	-1602	-3725
C2	1.728	0.009	-0.732	-1066	71	501
C3	0.541	-0.197	-0.705	-24	-22	-32
C4	-0.899	-0.439	-0.630	11	-29	-75
C5	-1.668	0.753	-0.058	14	-6	2
C6	-1.528	0.507	1.438	8	-19	-21
O7	-1.541	-0.924	1.583	0	6	-8
C8	-1.173	-1.520	0.423	0	43	29
O9	-1.095	-2.703	0.297	1	-42	-8
H10	3.587	-0.164	-1.701	-852	860	1965
H11	3.396	1.299	-0.734	42	1017	333
H12	3.660	-0.256	0.057	280	-296	1015
H13	-1.275	-0.784	-1.590	-22	3	7
H14	-2.715	0.690	-0.352	-1	2	4
H15	-1.262	1.712	-0.367	-2	6	-4
H16	-2.346	0.901	2.030	-14	5	9
H17	-0.580	0.882	1.821	7	2	10

## FC(F)[C@@H](Cl)CC1CC1

Energy above the relaxed shape: 332 meV

atom	x (Å)	y (Å)	z (Å)	Fx (meV/Å)	Fy (meV/Å)	Fz (meV/Å)
F1	0.478	-0.630	-3.260	-5	-8	8
C2	0.365	-0.602	-1.913	12	24	-5
F3	1.394	-1.342	-1.415	2	-6	-4
C4	0.506	0.816	-1.403	-5	-2	16
Cl5	-0.872	1.758	-2.039	2	-5	-1
C6	0.566	0.907	0.115	36	350	79
C7	-0.624	0.317	0.823	579	1107	-453
C8	-0.525	-1.085	1.209	-5079	-2810	-212
C9	-0.480	-0.080	2.262	688	818	890
H10	-0.573	-1.073	-1.629	-14	-16	-5
H11	1.402	1.242	-1.852	-11	-6	6
H12	1.473	0.391	0.439	-12	10	1
H13	0.680	1.959	0.380	44	24	-53
H14	-1.580	0.736	0.540	-9	-195	-58
H15	-1.548	-1.685	1.153	2228	1194	78
H16	0.262	-1.713	0.955	1538	-559	-318
H17	-1.318	0.091	2.920	5	-209	-55
H18	0.490	0.047	2.719	2	292	84

## C=CC/C([SiH3])=N/O

Energy above the relaxed shape: 192 meV

atom	x (Å)	y (Å)	z (Å)	Fx (meV/Å)	Fy (meV/Å)	Fz (meV/Å)
C1	1.527	1.504	1.521	-1699	3	1702
C2	0.280	1.364	1.057	457	-74	-186
C3	0.003	1.170	-0.413	-2805	437	622
C4	-0.616	-0.206	-0.646	588	68	-61
Si5	0.438	-1.776	-0.490	279	530	1271
N6	-1.864	-0.255	-0.913	-292	744	-72
O7	-2.286	-1.565	-1.061	-890	-900	-245
H8	1.677	1.623	2.602	137	-25	-557
H9	2.356	1.482	0.888	1185	18	-860
H10	-0.580	1.353	1.741	394	27	-381
H11	-0.760	1.948	-0.729	760	-876	209
H12	0.860	1.302	-1.012	1175	76	-535
H13	0.390	-2.588	-1.665	-75	-449	-714
H14	0.032	-2.546	0.721	-15	101	-318
H15	1.842	-1.327	-0.238	-292	-50	-179
H16	-3.239	-1.542	-1.301	1092	371	306